# Calculated bond dissociation enthalpy by substituent (gas phase, 298.15 K, machine-learned potential, ±2 kJ/mol)

substituent,molecule,product,bond dissociation enthalpy (kJ/mol)
acetamido,CC(=O)NC(Br)C[Si](C)(C)C,CC(=O)N[CH]Br + [CH2][Si](C)(C)C,359.6
H,C[Si](C)(C)CCBr,[CH2][Si](C)(C)C + [CH2]Br,366.7
4-methoxyphenyl,COc1ccc(C(Br)C[Si](C)(C)C)cc1,COc1ccc([CH]Br)cc1 + [CH2][Si](C)(C)C,323.1
allyl,C=CCC(Br)C[Si](C)(C)C,C=CC[CH]Br + [CH2][Si](C)(C)C,364.1
methylthio,CSC(Br)C[Si](C)(C)C,CS[CH]Br + [CH2][Si](C)(C)C,343.5
ethynyl,C#CC(Br)C[Si](C)(C)C,C#C[CH]Br + [CH2][Si](C)(C)C,320.8

substituent,molecule,product,bond dissociation enthalpy (kJ/mol)
hydroxymethyl,O=C(OCCO)OCOc1ccccc1,O=[C]OCCO + [O]COc1ccccc1,413.4
H,COC(=O)OCOc1ccccc1,CO[C]=O + [O]COc1ccccc1,418.0
ethyl,CCCOC(=O)OCOc1ccccc1,CCCO[C]=O + [O]COc1ccccc1,414.8
bromo,O=C(OCBr)OCOc1ccccc1,O=[C]OCBr + [O]COc1ccccc1,421.1
methylthio,CSCOC(=O)OCOc1ccccc1,CSCO[C]=O + [O]COc1ccccc1,413.8
acetyl,CC(=O)COC(=O)OCOc1ccccc1,CC(=O)CO[C]=O + [O]COc1ccccc1,423.1

substituent,molecule,product,bond dissociation enthalpy (kJ/mol)
trifluoromethyl,COC(=O)C(N)C(=O)NCC(F)(F)F,COC(=O)C(N)C([NH])=O + [CH2]C(F)(F)F,420.1
vinyl,C=CCNC(=O)C(N)C(=O)OC,[CH2]C=C + COC(=O)C(N)C([NH])=O,352.9
bromo,COC(=O)C(N)C(=O)NCBr,COC(=O)C(N)C([NH])=O + [CH2]Br,414.7
hydroxy,COC(=O)C(N)C(=O)NCO,COC(=O)C(N)C([NH])=O + [CH2]O,422.8
chloro,COC(=O)C(N)C(=O)NCCl,COC(=O)C(N)C([NH])=O + [CH2]Cl,409.5
tert-butyl,COC(=O)C(N)C(=O)NCC(C)(C)C,COC(=O)C(N)C([NH])=O + [CH2]C(C)(C)C,423.5
isopropyl,COC(=O)C(N)C(=O)NCC(C)C,COC(=O)C(N)C([NH])=O + [CH2]C(C)C,419.7
methylsulfonyl,COC(=O)C(N)C(=O)NCS(C)(=O)=O,COC(=O)C(N)C([NH])=O + [CH2]S(C)(=O)=O,431.3
methyl,CCNC(=O)C(N)C(=O)OC,[CH2]C + COC(=O)C(N)C([NH])=O,414.9
aminomethyl,COC(=O)C(N)C(=O)NCCN,COC(=O)C(N)C([NH])=O + [CH2]CN,421.6
amino,COC(=O)C(N)C(=O)NCN,COC(=O)C(N)C([NH])=O + [CH2]N,400.7
fluoro,COC(=O)C(N)C(=O)NCF,COC(=O)C(N)C([NH])=O + [CH2]F,435.3
ethynyl,C#CCNC(=O)C(N)C(=O)OC,C#C[CH2] + COC(=O)C(N)C([NH])=O,358.4
formyl,COC(=O)C(N)C(=O)NCC=O,COC(=O)C(N)C([NH])=O + [CH2]C=O,386.3
acetyl,COC(=O)C(N)C(=O)NCC(C)=O,COC(=O)C(N)C([NH])=O + [CH2]C(C)=O,394.2
dimethylamino,COC(=O)C(N)C(=O)NCN(C)C,COC(=O)C(N)C([NH])=O + [CH2]N(C)C,393.7
acetoxy,COC(=O)C(N)C(=O)NCOC(C)=O,COC(=O)C(N)C([NH])=O + [CH2]OC(C)=O,426.1
nitro,COC(=O)C(N)C(=O)NC[N+](=O)[O-],COC(=O)C(N)C([NH])=O + [CH2][N+](=O)[O-],418.6
ethyl,CCCNC(=O)C(N)C(=O)OC,[CH2]CC + COC(=O)C(N)C([NH])=O,413.9
phenyl,COC(=O)C(N)C(=O)NCc1ccccc1,COC(=O)C(N)C([NH])=O + [CH2]c1ccccc1,364.9
hydroxymethyl,COC(=O)C(N)C(=O)NCCO,COC(=O)C(N)C([NH])=O + [CH2]CO,425.6
4-fluorophenyl,COC(=O)C(N)C(=O)NCc1ccc(F)cc1,COC(=O)C(N)C([NH])=O + [CH2]c1ccc(F)cc1,365.6
acetamido,COC(=O)C(N)C(=O)NCNC(C)=O,COC(=O)C(N)C([NH])=O + [CH2]NC(C)=O,403.7
methylthio,COC(=O)C(N)C(=O)NCSC,COC(=O)C(N)C([NH])=O + [CH2]SC,388.7
cyano,COC(=O)C(N)C(=O)NCC#N,COC(=O)C(N)C([NH])=O + [CH2]C#N,370.6
carboxy,COC(=O)C(N)C(=O)NCC(=O)O,COC(=O)C(N)C([NH])=O + [CH2]C(=O)O,396.5
cyclopropyl,COC(=O)C(N)C(=O)NCC1CC1,COC(=O)C(N)C([NH])=O + [CH2]C1CC1,405.9
methoxycarbonyl,COC(=O)CNC(=O)C(N)C(=O)OC,[CH2]C(=O)OC + COC(=O)C(N)C([NH])=O,397.8
phenoxy,COC(=O)C(N)C(=O)NCOc1ccccc1,COC(=O)C(N)C([NH])=O + [CH2]Oc1ccccc1,419.7
H,CNC(=O)C(N)C(=O)OC,[CH3] + COC(=O)C(N)C([NH])=O,410.3
mercapto,COC(=O)C(N)C(=O)NCS,COC(=O)C(N)C([NH])=O + [CH2]S,392.0
carbamoyl,COC(=O)C(N)C(=O)NCC(N)=O,COC(=O)C(N)C([NH])=O + [CH2]C(N)=O,408.5
benzyl,COC(=O)C(N)C(=O)NCCc1ccccc1,COC(=O)C(N)C([NH])=O + [CH2]Cc1ccccc1,428.8
methoxy,COCNC(=O)C(N)C(=O)OC,[CH2]OC + COC(=O)C(N)C([NH])=O,416.9
silyl,COC(=O)C(N)C(=O)NC[SiH3],COC(=O)C(N)C([NH])=O + [CH2][SiH3],392.3